# Conformers, calculated (isolated molecules, atoms numbered as in the SMILES, hydrogens last, ±0.4 kJ/mol)

## O=C1C=CC[C@@H]([SiH3])C1

conformer,shape,relative energy (kJ/mol)
1,differs in other angles,0.00
2,differs in other angles,5.23

## CS[C@@H](CN)CCl

conformer,shape,relative energy (kJ/mol)
1,C1-S2-C3-C4 158°; S2-C3-C4-N5 -68°; C3-C4-N5-H14 -66°; S2-C3-C6-Cl7 171°,0.00
2,C1-S2-C3-C4 158°; S2-C3-C4-N5 62°; C3-C4-N5-H14 166°; S2-C3-C6-Cl7 170°,0.13
3,C1-S2-C3-C4 -58°; S2-C3-C4-N5 -57°; C3-C4-N5-H14 -69°; S2-C3-C6-Cl7 170°,2.04
4,C1-S2-C3-C4 105°; S2-C3-C4-N5 -59°; C3-C4-N5-H14 72°; S2-C3-C6-Cl7 177°,2.36
5,C1-S2-C3-C4 156°; S2-C3-C4-N5 59°; C3-C4-N5-H14 -57°; S2-C3-C6-Cl7 174°,2.44

## C=C(C)CC(=O)O/N=C/COC

conformer,shape,relative energy (kJ/mol)
1,C1-C2-C4-C5 114°; C2-C4-C5-O6 -6°; C4-C5-O7-N8 177°; C5-O7-N8-C9 176°; N8-C9-C10-O11 122°,0.00
2,C1-C2-C4-C5 117°; C2-C4-C5-O6 96°; C4-C5-O7-N8 -6°; C5-O7-N8-C9 171°; N8-C9-C10-O11 119°,1.08
3,C1-C2-C4-C5 114°; C2-C4-C5-O6 -2°; C4-C5-O7-N8 -179°; C5-O7-N8-C9 -178°; N8-C9-C10-O11 131°,1.41
4,C1-C2-C4-C5 112°; C2-C4-C5-O6 -3°; C4-C5-O7-N8 0°; C5-O7-N8-C9 180°; N8-C9-C10-O11 123°,1.43
5,C1-C2-C4-C5 113°; C2-C4-C5-O6 83°; C4-C5-O7-N8 177°; C5-O7-N8-C9 -177°; N8-C9-C10-O11 -131°,1.54

## C=C(C)CC(=O)O/N=C\COC

conformer,shape,relative energy (kJ/mol)
1,C1-C2-C4-C5 -111°; C2-C4-C5-O6 1°; C4-C5-O7-N8 1°; C5-O7-N8-C9 -177°; N8-C9-C10-O11 171°,0.00
2,C1-C2-C4-C5 113°; C2-C4-C5-O6 93°; C4-C5-O7-N8 176°; C5-O7-N8-C9 -171°; N8-C9-C10-O11 112°,3.29
3,C1-C2-C4-C5 120°; C2-C4-C5-O6 124°; C4-C5-O7-N8 -176°; C5-O7-N8-C9 -172°; N8-C9-C10-O11 -109°,4.91
4,C1-C2-C4-C5 116°; C2-C4-C5-O6 96°; C4-C5-O7-N8 -179°; C5-O7-N8-C9 -172°; N8-C9-C10-O11 -113°,5.13
5,C1-C2-C4-C5 115°; C2-C4-C5-O6 93°; C4-C5-O7-N8 -7°; C5-O7-N8-C9 177°; N8-C9-C10-O11 115°,5.40

## CS(=O)(=O)/C=C\C[N+](=O)[O-]

conformer,shape,relative energy (kJ/mol)
1,C1-S2-C5-C6 94°; C5-C6-C7-N8 -103°; C6-C7-N8-O9 -120°,0.00
2,C1-S2-C5-C6 -104°; C5-C6-C7-N8 85°; C6-C7-N8-O9 -22°,0.90
3,C1-S2-C5-C6 -114°; C5-C6-C7-N8 146°; C6-C7-N8-O9 -23°,1.95
4,C1-S2-C5-C6 103°; C5-C6-C7-N8 -135°; C6-C7-N8-O9 -63°,2.93

## CS[C@@]1(CCO)CN[C@@](NO)(C(O)(F)F)[C@H]2CC[C@@]21C

conformer,shape,relative energy (kJ/mol)
1,C1-S2-C3-C4 -162°; S2-C3-C4-C5 -52°; C3-C4-C5-O6 -159°; C4-C5-O6-H28 -172°; N8-C9-N10-O11 -177°; hydrogen bond O13-H···O11 1.81 Å,0.00
2,C1-S2-C3-C4 -55°; S2-C3-C4-C5 -46°; C3-C4-C5-O6 -161°; C4-C5-O6-H28 -173°; N8-C9-N10-O11 176°; S2 on C3 equatorial; C4 on C3 axial; N10 on C9 equatorial; C12 on C9 axial; C17 on C16 equatorial; C18 on C19 equatorial; C20 on C19 axial; hydrogen bond O13-H···O11 1.92 Å,5.46
3,C1-S2-C3-C4 -159°; S2-C3-C4-C5 -52°; C3-C4-C5-O6 -162°; C4-C5-O6-H28 -172°; N8-C9-N10-O11 -168°; hydrogen bond O13-H···N8 2.20 Å,10.29
4,C1-S2-C3-C4 66°; S2-C3-C4-C5 70°; C3-C4-C5-O6 83°; C4-C5-O6-H28 -177°; N8-C9-N10-O11 177°; S2 on C3 equatorial; C4 on C3 axial; N10 on C9 equatorial; C12 on C9 axial; C17 on C16 equatorial; C18 on C19 equatorial; C20 on C19 axial,10.90